# Deprotonation enthalpies (calculated, isolated molecules, 298.15 K, from a machine-learned potential, ±0.03 eV)

## CCP(CC)c1cc(C=NO)c(NN)c(NO)c1F

ion formed	atom	deprotonation enthalpy (eV)
CCP(CC)c1cc(C=N[O-])c(NN)c(NO)c1F	O	14.809
CCP(CC)c1cc(C=NO)c([N-]N)c(NO)c1F	N	15.001
CCP(CC)c1cc(C=NO)c(NN)c([N-]O)c1F	N	15.093
CCP(CC)c1cc(C=NO)c(NN)c(N[O-])c1F	O	15.179
CCP(CC)c1cc(C=NO)c(N[NH-])c(NO)c1F	N	15.425

## CCP(C[N+](=O)[O-])c1cccc2nn(P(C)C)nc12

ion formed	atom	deprotonation enthalpy (eV)
CCP([CH-][N+](=O)[O-])c1cccc2nn(P(C)C)nc12	C	14.863

## CCSC(OCP(C)c1n[nH]nc1Oc1nncs1)C(=O)OC

ion formed	atom	deprotonation enthalpy (eV)
CCSC(OCP(C)c1n[n-]nc1Oc1nncs1)C(=O)OC	N	14.132
CCS[C-](OCP(C)c1n[nH]nc1Oc1nncs1)C(=O)OC	C	15.246

## CCSC12CCCOC1CCC(NCc1cccc3sccc13)N2

ion formed	atom	deprotonation enthalpy (eV)
CCSC12CCCOC1CCC([N-]Cc1cccc3sccc13)N2	N	16.296

## CCSc1nnc(O)s1

ion formed	atom	deprotonation enthalpy (eV)
CCSc1nnc([O-])s1	O	14.047